## Conformers of C=C[C@H](CC(C)=O)O/C=C\[Si](C)(C)C (computed, isolated molecules, atoms numbered as in the SMILES, hydrogens last, from a machine-learned potential, ±0.4 kJ/mol)

conformer: shape | ΔE (kJ/mol)
1: C1-C2-C3-C4 113°; C2-C3-C4-C5 -176°; C3-C4-C5-C6 -44°; C2-C3-O8-C9 -79°; C3-O8-C9-C10 -177° | 0.0
2: C1-C2-C3-C4 -118°; C2-C3-C4-C5 -173°; C3-C4-C5-C6 -45°; C2-C3-O8-C9 -73°; C3-O8-C9-C10 -173° | 0.4
3: C1-C2-C3-C4 117°; C2-C3-C4-C5 69°; C3-C4-C5-C6 -171°; C2-C3-O8-C9 -162°; C3-O8-C9-C10 -158° | 1.3
4: C1-C2-C3-C4 -102°; C2-C3-C4-C5 75°; C3-C4-C5-C6 -157°; C2-C3-O8-C9 -161°; C3-O8-C9-C10 -154° | 4.0